**Isomers (calculated, gas phase, 298.15 K)**

C6H11NO5 (±0.02 eV):

isomer: relative enthalpy (eV)
- CC(=O)O[C@@H](CCCO)[N+](=O)[O-]: 0.000
- COC[C@@H](C[N+](=O)[O-])OC(C)=O: 0.461

C16H24 (±0.011 eV):

- CC(C)C/C=C/c1cccc(C(C)(C)C)c1: 0.000
- CC(C)C/C=C\c1cccc(C(C)(C)C)c1: 0.070

C9H10BrFO4S2 (±0.012 eV):

- CC(=O)[C@@]1(Br)S[C@@]2(C(=O)O)[C@H](F)S[C@H](O)C[C@H]21: 0.000
- CC(=O)[C@@]1(Br)S[C@@]2(C(=O)O)[C@@H](F)S[C@@H](O)C[C@@H]21: 0.052
- CC(=O)[C@@]1(Br)S[C@@]2(C(=O)O)[C@H]1C[C@H](O)S[C@@H]2F: 0.274
- CC(=O)[C@@]1(Br)S[C@@]2(C(=O)O)[C@H](F)S[C@H](O)C[C@@H]21: 0.284

C15H18O (±0.011 eV):

- C=C(CO/C=C\C1CCC1)c1ccccc1: 0.000
- C=C(CO/C=C/C1CCC1)c1ccccc1: 0.028

C9H10O (±0.02 eV):

- C=C/C=C/C(=O)CC#CC: 0.000
- C#CC/C=C/C(=O)CC=C: 0.339
- C#CCC(=O)/C=C/CC=C: 0.364
- C#C/C=C/C(=O)CC1CC1: 0.538
- CC#CC=C=CCC(C)=O: 0.567
- C#CCC=C=CCC(C)=O: 0.806

C10H10O3 (±0.01 eV):

- O=C/C=C/[C@@H](O)Oc1ccccc1: 0.000
- O=C/C=C\[C@@H](O)Oc1ccccc1: 0.119